Conformers, computed (isolated molecules, atoms numbered as in the SMILES, hydrogens last, from a machine-learned potential, ±0.4 kJ/mol)

**C[Si](C)(C)[SiH2]OCCO**

conformer: shape, energy above the lowest (kJ/mol)
1: C1-Si2-Si5-O6 -180°; Si2-Si5-O6-C7 179°; Si5-O6-C7-C8 -179°; O6-C7-C8-O9 -59°; C7-C8-O9-H25 51°, 0.00
2: C1-Si2-Si5-O6 49°; Si2-Si5-O6-C7 -179°; Si5-O6-C7-C8 178°; O6-C7-C8-O9 59°; C7-C8-O9-H25 -49°, 0.24
3: C1-Si2-Si5-O6 -38°; Si2-Si5-O6-C7 -58°; Si5-O6-C7-C8 159°; O6-C7-C8-O9 -60°; C7-C8-O9-H25 54°, 1.93
4: C1-Si2-Si5-O6 64°; Si2-Si5-O6-C7 66°; Si5-O6-C7-C8 -139°; O6-C7-C8-O9 58°; C7-C8-O9-H25 -57°, 2.00
5: C1-Si2-Si5-O6 -61°; Si2-Si5-O6-C7 -178°; Si5-O6-C7-C8 109°; O6-C7-C8-O9 58°; C7-C8-O9-H25 -48°, 2.86

**C[Si](C)(C)[SiH2]OCO**

1: C1-Si2-Si5-O6 74°; Si2-Si5-O6-C7 -62°; Si5-O6-C7-O8 76°; O6-C7-O8-H22 67°, 0.00
2: C1-Si2-Si5-O6 177°; Si2-Si5-O6-C7 -163°; Si5-O6-C7-O8 -59°; O6-C7-O8-H22 -65°, 1.16
3: C1-Si2-Si5-O6 -29°; Si2-Si5-O6-C7 95°; Si5-O6-C7-O8 -59°; O6-C7-O8-H22 -66°, 3.16
4: C1-Si2-Si5-O6 -177°; Si2-Si5-O6-C7 177°; Si5-O6-C7-O8 -167°; O6-C7-O8-H22 -61°, 6.77
5: C1-Si2-Si5-O6 -177°; Si2-Si5-O6-C7 99°; Si5-O6-C7-O8 82°; O6-C7-O8-H22 62°, 7.54

**C[Si](C)(C)[SiH2]OC[SiH3]**

1: C1-Si2-Si5-O6 180°; Si2-Si5-O6-C7 180°; Si5-O6-C7-Si8 -180°, 0.00
2: C1-Si2-Si5-O6 177°; Si2-Si5-O6-C7 179°; Si5-O6-C7-Si8 173°, 0.08
3: C1-Si2-Si5-O6 51°; Si2-Si5-O6-C7 -174°; Si5-O6-C7-Si8 114°, 2.70
4: C1-Si2-Si5-O6 63°; Si2-Si5-O6-C7 -175°; Si5-O6-C7-Si8 -100°, 2.86
5: C1-Si2-Si5-O6 -179°; Si2-Si5-O6-C7 -73°; Si5-O6-C7-Si8 166°, 4.59

**Cc1ccc(CO[SiH2]B(O)O)cc1**

1: C4-C5-C6-O7 103°; C5-C6-O7-Si8 -68°; C6-O7-Si8-B9 87°; O7-Si8-B9-O10 -11°; Si8-B9-O10-H23 -5°, 0.00
2: C4-C5-C6-O7 -107°; C5-C6-O7-Si8 51°; C6-O7-Si8-B9 48°; O7-Si8-B9-O10 3°; Si8-B9-O10-H23 178°, 11.76
3: C4-C5-C6-O7 115°; C5-C6-O7-Si8 -51°; C6-O7-Si8-B9 -46°; O7-Si8-B9-O10 -67°; Si8-B9-O10-H23 -3°, 18.20
4: C4-C5-C6-O7 -37°; C5-C6-O7-Si8 -80°; C6-O7-Si8-B9 45°; O7-Si8-B9-O10 -90°; Si8-B9-O10-H23 176°, 26.13

**Cc1ccc(CO[SiH2]C(F)(F)F)cc1**

1: C4-C5-C6-O7 -70°; C5-C6-O7-Si8 -51°; C6-O7-Si8-C9 -65°; O7-Si8-C9-F10 -180°, 0.00
2: C4-C5-C6-O7 -68°; C5-C6-O7-Si8 -59°; C6-O7-Si8-C9 87°; O7-Si8-C9-F10 44°, 2.25
3: C4-C5-C6-O7 -56°; C5-C6-O7-Si8 -103°; C6-O7-Si8-C9 61°; O7-Si8-C9-F10 -67°, 4.72
4: C4-C5-C6-O7 -70°; C5-C6-O7-Si8 -46°; C6-O7-Si8-C9 -164°; O7-Si8-C9-F10 -59°, 4.77
5: C4-C5-C6-O7 -143°; C5-C6-O7-Si8 164°; C6-O7-Si8-C9 69°; O7-Si8-C9-F10 178°, 5.62

**Cc1ccc(CO[SiH2]C2CC2)cc1**

1: C4-C5-C6-O7 132°; C5-C6-O7-Si8 -70°; C6-O7-Si8-C9 76°; O7-Si8-C9-C10 -90°, 0.00
2: C4-C5-C6-O7 -40°; C5-C6-O7-Si8 -80°; C6-O7-Si8-C9 59°; O7-Si8-C9-C10 -88°, 0.27
3: C4-C5-C6-O7 -115°; C5-C6-O7-Si8 61°; C6-O7-Si8-C9 -75°; O7-Si8-C9-C10 -75°, 0.28
4: C4-C5-C6-O7 51°; C5-C6-O7-Si8 63°; C6-O7-Si8-C9 49°; O7-Si8-C9-C10 -90°, 0.69
5: C4-C5-C6-O7 49°; C5-C6-O7-Si8 65°; C6-O7-Si8-C9 48°; O7-Si8-C9-C10 -90°, 0.87